# Enthalpies of isomers, calculated (isolated molecules, 298.15 K)

## C11H17F3N6O2S (±1.4 kJ/mol)

isomer: relative enthalpy (kJ/mol)
C[C@](CNC[C@@H]1CSCN1)([C@H]([N+](=O)[O-])C(F)(F)F)n1ccnn1: 0.0
C[C@](CNC[C@@H]1CSCN1)([C@@H]([N+](=O)[O-])C(F)(F)F)n1ccnn1: 1.1
C[C@](CNC[C@H]1CSCN1)([C@@H]([N+](=O)[O-])C(F)(F)F)n1ccnn1: 10.0
C[C@](CNC[C@H]1CSCN1)([C@H]([N+](=O)[O-])C(F)(F)F)n1ccnn1: 16.2

## C15H12ClN3O2 (±4 kJ/mol)

Nc1nccnc1Oc1ccc2ccc(CO)cc2c1Cl: 0.0
COC(=O)c1cnncc1[C@H](C)C#Cc1cccnc1Cl: 257.4

## C9H10N2O2 (±1 kJ/mol)

CO[C@H]1NC(=O)[C@@H]1c1ccncc1: 0.0
CO[C@H]1NC(=O)[C@H]1c1ccncc1: 1.8

## C5H7ClO3 (±0.8 kJ/mol)

O=C(O)[C@H](CCl)[C@@H]1CO1: 0.0
O=C(O)[C@H](CCl)[C@H]1CO1: 3.4